Calculated positions (Å) and forces (meV/Å, ±9), distorted molecules. Atoms in the order of the SMILES, hydrogens last

CC(C)C[SiH2]CCO

Energy above the relaxed shape: 1111 meV

Positions:
C1 -2.135 0.873 1.520
C2 -0.850 0.854 0.701
C3 -0.277 2.261 0.583
C4 -1.100 0.230 -0.678
Si5 0.317 -0.275 -1.646
C6 1.788 -0.854 -0.780
C7 1.385 -2.188 -0.194
O8 2.495 -2.712 0.530
H9 -2.886 1.495 1.030
H10 -2.548 -0.129 1.630
H11 -1.960 1.280 2.517
H12 -0.120 0.234 1.232
H13 0.683 2.272 0.067
H14 -0.961 2.902 0.022
H15 -0.133 2.706 1.567
H16 -1.825 0.842 -1.226
H17 -1.573 -0.749 -0.552
H18 0.047 -0.862 -2.910
H19 0.926 1.269 -2.276
H20 2.654 -0.996 -1.431
H21 2.110 -0.194 0.030
H22 0.526 -2.067 0.474
H23 1.094 -2.879 -0.992
H24 2.245 -3.565 0.888

Forces:
C1 -6 2 5
C2 95 -34 65
C3 84 43 -81
C4 -1315 -544 1005
Si5 2286 5555 -2474
C6 506 -1274 932
C7 622 -289 389
O8 -107 -93 12
H9 4 -6 -2
H10 -10 -16 1
H11 6 5 -23
H12 -8 12 28
H13 -65 -25 -23
H14 18 -19 11
H15 -32 -25 28
H16 265 -121 -181
H17 -629 5 417
H18 -460 -1108 -692
H19 -819 -2103 778
H20 -215 76 -140
H21 -221 73 -127
H22 -31 -14 51
H23 0 -43 -23
H24 35 -57 47

N/C=C/c1ccc(Cl)cc1

Energy above the relaxed shape: 9447 meV

Positions:
N1 -0.279 2.078 3.225
C2 -0.352 1.041 1.968
C3 0.510 0.785 1.017
C4 0.302 -0.272 -0.060
C5 -1.012 -0.132 -0.671
C6 -1.238 -0.837 -1.797
C7 -0.207 -1.260 -2.459
Cl8 -0.327 -2.642 -3.835
C9 1.289 -1.448 -1.646
C10 1.272 -0.577 -0.493
H11 0.585 2.398 3.314
H12 -1.016 1.830 3.828
H13 -1.531 1.003 1.686
H14 1.507 0.922 1.321
H15 -1.727 0.556 -0.414
H16 -2.214 -0.758 -2.315
H17 1.961 -2.185 -2.293
H18 2.182 -0.664 -0.196

Forces:
N1 -3798 -4583 -6497
C2 -5430 4294 2779
C3 230 -1902 1180
C4 -24401 13744 11388
C5 2803 -1940 708
C6 -4616 1693 -1071
C7 8677 -6304 -692
Cl8 -109 2203 1593
C9 -5168 87 -5220
C10 19550 -12776 -15306
H11 4013 1485 1740
H12 229 118 1262
H13 2789 -603 1069
H14 1505 401 -200
H15 -1331 1314 1428
H16 511 -230 466
H17 -954 2120 2042
H18 5500 880 3330

C=C(C)[C@H]1CC[C@@H](C2CC2)CC1

Energy above the relaxed shape: 2169 meV

Positions:
C1 -3.427 -1.649 1.159
C2 -2.604 -0.875 0.481
C3 -3.201 0.261 -0.279
C4 -1.091 -0.856 0.581
C5 -0.415 -1.111 -0.771
C6 1.140 -1.211 -0.612
C7 1.818 -0.071 0.133
C8 1.721 1.130 -0.799
C9 2.734 2.171 -0.472
C10 2.843 1.344 -1.813
C11 1.053 0.122 1.466
C12 -0.419 0.316 1.332
H13 -2.920 -2.483 1.626
H14 -4.451 -1.585 1.054
H15 -4.361 0.272 -0.245
H16 -2.840 1.352 0.077
H17 -2.770 0.203 -1.359
H18 -0.940 -1.726 1.204
H19 -0.875 -1.943 -1.257
H20 -0.705 -0.254 -1.334
H21 1.573 -1.385 -1.582
H22 1.276 -2.174 0.032
H23 2.725 -0.322 0.322
H24 0.751 1.495 -1.068
H25 3.490 1.988 0.199
H26 2.506 3.318 -0.648
H27 3.572 0.512 -1.799
H28 2.610 1.698 -2.745
H29 1.476 1.056 1.953
H30 1.177 -0.669 2.096
H31 -0.757 1.168 0.714
H32 -0.952 0.444 2.241

Forces:
C1 2653 -1559 151
C2 151 3062 -80
C3 -128 2482 -1495
C4 -28 -1870 606
C5 787 1137 1330
C6 -1189 -2715 1320
C7 -7938 1179 -1885
C8 1439 369 1044
C9 -1411 3155 -3923
C10 349 -1794 3721
C11 754 3977 -1317
C12 -2137 152 -2479
H13 -609 -251 577
H14 -1915 19 27
H15 2058 -82 -350
H16 -740 -2455 -498
H17 -1249 219 1505
H18 604 -650 302
H19 89 -826 -271
H20 186 761 -957
H21 365 -80 -318
H22 22 1299 -1181
H23 6091 -1319 1074
H24 -348 -68 -34
H25 1346 -461 1561
H26 365 -2571 543
H27 -327 751 -93
H28 -477 1203 -1844
H29 -320 -1083 -269
H30 813 -2307 1715
H31 840 270 340
H32 -92 58 1175

CS(=O)(=O)/C(O)=C\C(=O)CC(F)F

Energy above the relaxed shape: 1505 meV

Positions:
C1 -1.995 1.620 1.231
S2 -2.369 0.064 0.394
O3 -3.491 -0.479 1.122
O4 -2.341 0.237 -1.012
C5 -1.107 -1.093 0.905
O6 -1.429 -2.020 1.701
C7 0.214 -1.076 0.540
C8 0.802 -0.104 -0.461
O9 0.388 0.967 -0.488
C10 2.078 -0.585 -1.222
C11 2.934 0.513 -1.654
F12 3.514 1.194 -0.782
F13 3.847 0.123 -2.535
H14 -1.901 1.382 2.298
H15 -1.056 1.992 0.765
H16 -2.834 2.241 1.020
H17 -2.412 -1.908 1.756
H18 0.906 -1.959 0.778
H19 1.750 -1.148 -2.029
H20 2.726 -1.203 -0.603
H21 2.295 1.311 -2.201

Forces:
C1 1403 -1152 -601
S2 307 1006 1434
O3 -471 -368 -368
O4 -328 -117 -398
C5 4667 1926 -2387
O6 -3512 -2108 2260
C7 972 -831 -1659
C8 2322 -5641 2215
O9 -1718 5829 -1250
C10 -170 88 2602
C11 -4480 2282 -5486
F12 2695 1921 4873
F13 1279 -1205 -1004
H14 -14 214 -364
H15 -790 -144 562
H16 -619 503 -73
H17 286 -604 597
H18 -1467 1296 45
H19 -405 -1036 -1675
H20 -423 -442 335
H21 467 -1414 341